Relaxed molecules, computed positions (Å). Atoms in the order of the SMILES, hydrogens last

CS(=O)(=O)/C=C/C=N\CN

Bonds of each atom but hydrogen, with their lengths:
C1: S2 1.764, H11 1.086, H12 1.088, H13 1.087
S2: C1 1.764, O3 1.433, O4 1.433, C5 1.757
O3: S2 1.433
O4: S2 1.433
C5: S2 1.757, C6 1.336, H14 1.083
C6: C5 1.336, C7 1.468, H15 1.082
C7: C6 1.468, N8 1.274, H16 1.088
N8: C7 1.274, C9 1.467
C9: N8 1.467, N10 1.439, H17 1.092, H18 1.091
N10: C9 1.439, H19 1.011, H20 1.011

C5=C6 E: S2 and C7 on opposite sides
C7=N8 Z: C6 and C9 on the same side

atom x y z
C1 -0.322 -3.624 -0.296
S2 0.358 -2.320 -1.271
O3 1.516 -2.830 -1.943
O4 -0.708 -1.713 -2.011
C5 0.918 -1.167 -0.070
C6 0.367 0.047 0.012
C7 0.869 1.048 0.961
N8 0.443 2.239 1.117
C9 -0.662 2.722 0.282
N10 -1.011 4.094 0.541
H11 -1.165 -3.242 0.273
H12 -0.648 -4.382 -1.005
H13 0.452 -4.025 0.353
H14 1.759 -1.486 0.533
H15 -0.458 0.285 -0.646
H16 1.693 0.728 1.596
H17 -1.545 2.104 0.458
H18 -0.394 2.631 -0.772
H19 -1.251 4.207 1.517
H20 -0.210 4.688 0.373

CN(CBr)C(=O)Cc1ccco1

Bonds of each atom but hydrogen, with their lengths:
C1: N2 1.456, H13 1.091, H14 1.087, H15 1.083
N2: C1 1.456, C3 1.406, C5 1.380
C3: N2 1.406, Br4 1.999, H16 1.082, H17 1.080
Br4: C3 1.999
C5: N2 1.380, O6 1.214, C7 1.523
O6: C5 1.214
C7: C5 1.523, C8 1.487, H18 1.087, H19 1.090
C8: C7 1.487, C9 1.356, O12 1.366
C9: C8 1.356, C10 1.433, H20 1.076
C10: C9 1.433, C11 1.353, H21 1.074
C11: C10 1.353, O12 1.363, H22 1.074
O12: C8 1.366, C11 1.363

atom x y z
C1 2.381 0.732 1.710
N2 1.416 0.588 0.629
C3 1.933 0.327 -0.652
Br4 2.658 1.958 -1.552
C5 0.153 1.108 0.829
O6 -0.194 1.523 1.916
C7 -0.819 1.105 -0.344
C8 -1.488 -0.212 -0.518
C9 -2.657 -0.715 -0.051
C10 -2.738 -2.065 -0.526
C11 -1.610 -2.277 -1.243
O12 -0.831 -1.158 -1.252
H13 2.924 1.674 1.619
H14 3.085 -0.095 1.664
H15 1.849 0.716 2.653
H16 2.787 -0.334 -0.592
H17 1.193 -0.058 -1.338
H18 -1.575 1.842 -0.085
H19 -0.340 1.421 -1.271
H20 -3.370 -0.187 0.558
H21 -3.528 -2.773 -0.360
H22 -1.229 -3.118 -1.791